Bond lengths and angles of CC[C@]1(C)[C@H](C#N)[C@H](NC(C)=O)CS[C@]1(O)N(C)CO (computed, isolated molecules, atoms numbered as in the SMILES, hydrogens last)

bond: length (Å)
C1-C2: 1.528
C2-C3: 1.549
C3-C4: 1.538
C3-C5: 1.550
C5-C6: 1.469
C6#N7: 1.157
C5-C8: 1.545
C8-N9: 1.449
N9-C10: 1.365
C10-C11: 1.507
C10=O12: 1.219
C8-C13: 1.516
C13-S14: 1.801
S14-C15: 1.858
C15-O16: 1.407
C15-N17: 1.467
N17-C18: 1.472
N17-C19: 1.441
C19-O20: 1.440
C15-C3: 1.571

angle: value (degrees)
C1-C2-C3: 115.2
C2-C3-C4: 106.6
C2-C3-C5: 108.9
C2-C3-C15: 113.1
C4-C3-C5: 108.5
C4-C3-C15: 108.7
C5-C3-C15: 110.9
C3-C5-C6: 113.7
C3-C5-C8: 115.8
C6-C5-C8: 108.8
C5-C6-N7: 176.1
C5-C8-N9: 110.7
C5-C8-C13: 112.4
N9-C8-C13: 110.0